## Electron affinities of radicals, calculated (gas phase, 298.15 K, machine-learned potential, ±3 kJ/mol)

radical: anion | electron affinity (kJ/mol)
[O]C(=O)C1CCCC2CCc3ccccc3C21: O=C([O-])C1CCCC2CCc3ccccc3C21 | 342
O=C(O)[C]1CCCC2CCc3ccccc3C12: O=C(O)[C-]1CCCC2CCc3ccccc3C12 | 168
O=C(O)[C]1CCCC2CSCCC2N1: O=C(O)[C-]1CCCC2CSCCC2N1 | 139